**Tautomeric equilibria (calculated, isolated molecules, 298.15 K, ±1.5 kJ/mol)**

tautomer A,tautomer B,ΔH (A to B) (kJ/mol),ΔG (A to B) (kJ/mol),B at equilibrium (%)
CC(O)=CC=C(O)Cl,CC(=O)CCC(=O)Cl,-108.4,-111.6,>99
C=C(O)CCC(=O)Cl,CC(=O)CCC(=O)Cl,-52.5,-53.3,>99
CC(O)=CCC(=O)Cl,CC(=O)CCC(=O)Cl,-45.6,-48.9,>99
C=C(O)CC=C(O)Cl,CC(=O)CCC(=O)Cl,-133.7,-136.1,>99
C=C(O)CC=CCN,CC(=O)C=CCCN,-58.5,-59.3,>99
CC(=O)CC=CCN,CC(=O)C=CCCN,-9.2,-7.4,95
C=C(O)C=CCCN,CC(=O)C=CCCN,-42.0,-44.6,>99
CC(O)=CC=CCN,CC(=O)C=CCCN,-33.4,-34.4,>99
C=C(O)N1CCCC1,CC(=O)N1CCCC1,-102.4,-103.9,>99
NC1CSC(=C(O)O)C1,NC1CSC(C(=O)O)C1,-94.5,-93.1,>99
N=c1cccc(CN)[nH]1,NCc1cccc(N)n1,-52.5,-53.7,>99
C=CC(O)NC(=C)O,C=CC(O)NC(C)=O,-110.0,-111.6,>99
C=CC(O)N=C(C)O,C=CC(O)NC(C)=O,-54.0,-57.1,>99
N=C(O)C=CCC1CC1,NC(=O)C=CCC1CC1,-45.0,-47.9,>99
CCC#CC=C(N)O,CCC#CCC(N)=O,-68.1,-69.7,>99
CCC#CCC(=N)O,CCC#CCC(N)=O,-48.4,-49.8,>99
C=C(O)CC(C)CCN,CC(=O)CC(C)CCN,-42.3,-47.1,>99
CC(O)=CC(C)CCN,CC(=O)CC(C)CCN,-47.9,-45.9,>99
OCC=C(O)CBr,O=C(CBr)CCO,-35.2,-36.2,>99
OCCC(O)=CBr,O=C(CBr)CCO,-33.6,-33.9,>99
[O-][N+](O)=C1CCN(S)C1,O=[N+]([O-])C1CCN(S)C1,-44.4,-43.5,>99